Relaxed molecules, computed positions (pm). Atoms in no particular order

atom  x (pm)  y (pm)  z (pm)
C1    22.7    143.4   -138.2
C2    -9.6    -24.2   52.6
H3    -73.5   187.0   -114.0
C4    30.2    -0.9    -93.0
H5    130.4   -40.8   -108.8
H6    -104.7  -211.1  4.0
H7    41.5    151.1   -244.8
F8    -89.6   -188.3  202.5
O9    90.0    13.1    143.6
Cl10  146.3   247.8   -59.9
C11   -33.8   -172.2  76.9
H12   115.0   104.2   124.7
H13   59.9    -227.3  73.7
O14   -128.4  47.8    74.1
H15   -38.9   -56.5   -156.6
H16   -157.5  26.6    163.3

Bonds of each atom but hydrogen, with their lengths:
C1: H3 108.4, C4 151.4, H7 108.5, Cl10 179.7
C2: C4 152.7, O9 140.0, C11 151.9, O14 140.6
C4: C1 151.4, C2 152.7, H5 109.0, H15 109.1
F8: C11 138.4
O9: C2 140.0, H12 96.3
Cl10: C1 179.7
C11: C2 151.9, H6 108.9, F8 138.4, H13 108.7
O14: C2 140.6, H16 96.2

SMILES: OC(O)(CF)CCCl

Atoms in the order of the SMILES: O9, C2, O14, C11, F8, C4, C1, Cl10

---

atom  x (pm)  y (pm)  z (pm)
C1    -171.6  -118.2  -61.4
O2    48.2    -84.0   222.8
H3    -193.8  -223.1  -81.5
H4    -307.4  -123.7  164.5
H5    188.4   93.2    92.2
H6    -220.3  266.7   164.4
H7    218.9   68.7    -393.7
N8    -122.8  -98.1   74.0
C9    -171.5  170.7   177.0
O10   -269.3  71.4    150.9
N11   247.7   185.2   -226.9
H12   -174.1  -67.8   270.4
C13   210.9   71.3    -285.8
C14   8.2     -109.5  110.2
H15   62.7    -227.6  -64.1
H16   268.8   282.1   -47.0
C17   238.4   189.3   -93.7
C18   164.2   -39.9   -216.7
H19   -100.4  -81.7   -134.9
C20   193.4   83.7    -15.6
C21   -220.8  -58.3   172.6
H22   -262.7  -59.9   -72.7
H23   136.1   -129.3  -270.7
C24   154.8   -34.7   -77.9
H25   -87.7   163.3   107.2
H26   -133.1  161.6   278.8
C27   105.9   -152.8  2.2
H28   189.6   -198.3  55.1

Bonds of each atom but hydrogen, with their lengths:
C1: H3 109.1, N8 145.3, H19 108.6, H22 108.7
O2: C14 122.2
N8: C1 145.3, C14 136.4, C21 144.6
C9: H6 108.4, O10 141.8, H25 109.3, H26 109.2
O10: C9 141.8, C21 140.2
N11: C13 133.4, C17 133.6
C13: H7 108.2, N11 133.4, C18 139.0
C14: O2 122.2, N8 136.4, C27 151.9
C17: N11 133.6, H16 108.2, C20 138.8
C18: C13 139.0, H23 108.2, C24 139.2
C20: H5 108.3, C17 138.8, C24 139.2
C21: H4 108.8, N8 144.6, O10 140.2, H12 108.8
C24: C18 139.2, C20 139.2, C27 150.8
C27: C14 151.9, H15 108.9, C24 150.8, H28 109.0

Double bond: O2=C14
Aromatic bonds: N11:C13, N11:C17, C13:C18, C17:C20, C18:C24, C20:C24

SMILES: COCN(C)C(=O)Cc1ccncc1

Atoms in the order of the SMILES: C9, O10, C21, N8, C1, C14, O2, C27, C24, C18, C13, N11, C17, C20

---

atom  x (pm)  y (pm)  z (pm)
C1    64.9    -133.1  -53.7
C2    298.2   -92.9   -4.9
C3    130.8   73.4    47.0
H4    -333.5  208.8   191.9
C5    263.2   32.2    46.0
N6    431.9   -132.1  -11.7
H7    -11.8   -199.7  -90.8
Cl8   -543.5  172.1   4.4
C9    28.8    -8.2    -2.8
C10   -111.9  36.1    -1.2
H11   106.5   171.6   85.3
H12   340.3   98.0    83.8
H13   -98.4   133.0   190.0
H14   -160.8  -49.5   -192.0
H15   -396.9  23.2    -187.8
H16   446.1   -231.8  -13.8
C17   197.1   -175.2  -54.9
C18   -294.9  152.4   108.3
C19   -162.7  110.2   106.0
C20   -378.3  120.0   2.2
C21   -198.3  5.4     -106.7
H22   491.8   -87.8   55.9
C23   -330.9  46.6    -105.6
H24   222.2   -272.7  -94.6

Bonds of each atom but hydrogen, with their lengths:
C1: H7 108.1, C9 139.6, C17 138.7
C2: C5 139.5, N6 139.5, C17 139.6
C3: C5 138.7, C9 139.8, H11 108.2
C5: C2 139.5, C3 138.7, H12 108.2
N6: C2 139.5, H16 100.7, H22 100.6
Cl8: C20 173.2
C9: C1 139.6, C3 139.8, C10 147.5
C10: C9 147.5, C19 139.9, C21 139.8
C17: C1 138.7, C2 139.6, H24 108.2
C18: H4 108.0, C19 138.8, C20 138.8
C19: C10 139.9, H13 108.2, C18 138.8
C20: Cl8 173.2, C18 138.8, C23 138.8
C21: C10 139.8, H14 108.1, C23 138.9
C23: H15 108.0, C20 138.8, C21 138.9

Aromatic bonds: C1:C9, C1:C17, C2:C5, C2:C17, C3:C5, C3:C9, C10:C19, C10:C21, C18:C19, C18:C20, C20:C23, C21:C23

SMILES: Nc1ccc(-c2ccc(Cl)cc2)cc1

Atoms in the order of the SMILES: N6, C2, C17, C1, C9, C10, C21, C23, C20, Cl8, C18, C19, C3, C5

---

atom  x (pm)  y (pm)  z (pm)
C1    -40.1   85.6    -261.1
H2    207.4   66.0    128.6
H3    -76.2   160.0   -430.9
C4    3.9     -8.5    110.6
H5    194.2   -109.9  130.2
C6    -79.8   -125.1  162.9
N7    -85.9   181.6   -332.0
H8    -80.8   -126.0  271.8
H9    -38.1   -220.0  128.9
C10   -42.5   91.8    -115.6
H11   -84.6   181.6   -71.8
H12   -182.6  -118.8  127.5
H13   147.4   -17.1   272.7
C14   146.9   -17.4   163.6
H15   45.0    -96.1   -87.4
H16   -40.6   85.2    144.9
C17   3.8     -7.7    -39.0
H18   2.6     -5.3    -304.4

Bonds of each atom but hydrogen, with their lengths:
C1: N7 127.8, C10 145.7, H18 109.4
C4: C6 152.8, C14 152.8, H16 109.3, C17 149.6
C6: C4 152.8, H8 108.9, H9 109.1, H12 108.9
N7: C1 127.8, H3 101.7
C10: C1 145.7, H11 108.4, C17 133.8
C14: H2 108.8, C4 152.8, H5 109.1, H13 109.1
C17: C4 149.6, C10 133.8, H15 108.9

Double bonds: C1=N7, C10=C17

SMILES: CC(C)/C=C/C=N

Atoms in the order of the SMILES: C6, C4, C14, C17, C10, C1, N7

---

atom  x (pm)  y (pm)  z (pm)
C1    154.0   186.5   -101.4
H2    -299.1  -165.0  -110.0
H3    -262.4  -304.4  143.5
H4    122.8   167.6   -203.2
C5    -52.2   -71.9   -21.1
C6    -245.1  -238.5  -50.4
H7    262.6   255.1   262.2
O8    -76.2   -49.4   115.6
C9    -95.4   -213.1  -63.3
H10   -162.8  -90.0   134.6
H11   183.1   30.5    197.1
H12   117.4   -70.9   -152.2
H13   -268.4  -337.1  -91.4
H14   -389.1  -215.2  94.5
C15   148.6   83.5    -7.5
C16   236.9   338.5   66.0
C17   188.3   109.7   123.6
N18   -288.5  -223.1  89.2
C19   197.7   313.4   -64.9
N20   -189.5  97.4    -170.9
H21   -39.6   -283.1  -0.6
H22   270.8   437.1   94.6
H23   -65.5   -230.0  -166.9
H24   148.7   -129.8  11.4
C25   98.0    -52.5   -46.4
H26   200.9   392.3   -138.6
C27   232.4   236.2   160.2
C28   -128.2  26.1    -103.6

Bonds of each atom but hydrogen, with their lengths:
C1: H4 108.1, C15 139.5, C19 139.1
C5: O8 140.6, C9 153.6, C25 153.5, C28 149.0
C6: H2 109.0, C9 152.4, H13 109.3, N18 147.0
O8: C5 140.6, H10 97.5
C9: C5 153.6, C6 152.4, H21 109.3, H23 109.1
C15: C1 139.5, C17 139.5, C25 150.2
C16: C19 138.9, H22 108.1, C27 139.1
C17: H11 108.2, C15 139.5, C27 138.9
N18: H3 101.2, C6 147.0, H14 101.0
C19: C1 139.1, C16 138.9, H26 108.0
N20: C28 115.6
C25: C5 153.5, H12 109.1, C15 150.2, H24 109.0
C27: H7 108.0, C16 139.1, C17 138.9
C28: C5 149.0, N20 115.6

Triple bond: N20#C28
Aromatic bonds: C1:C15, C1:C19, C15:C17, C16:C19, C16:C27, C17:C27

SMILES: N#C[C@@](O)(CCN)Cc1ccccc1

Atoms in the order of the SMILES: N20, C28, C5, O8, C9, C6, N18, C25, C15, C1, C19, C16, C27, C17

---

atom  x (pm)  y (pm)  z (pm)
C1    26.5    134.2   -183.0
H2    288.4   25.3    -5.8
H3    85.1    180.0   -262.4
H4    -55.5   132.9   55.8
H5    -212.5  14.2    176.6
H6    -200.2  -161.8  196.3
C7    225.7   35.5    -94.3
H8    -125.3  -297.5  3.2
H9    195.6   -64.4   -126.9
O10   105.4   34.3    277.6
N11   -139.5  -85.4   7.7
H12   -256.6  -225.1  -92.0
H13   -58.5   198.2   -160.5
C14   34.5    70.5    49.9
C15   -224.8  -81.3   125.6
N16   110.3   120.1   -64.5
H17   14.3    -110.2  136.4
H18   183.4   235.8   74.3
C19   -153.1  -212.7  -60.8
H20   -11.2   37.6    -218.1
H21   -328.9  -91.6   95.4
O22   189.5   209.6   168.3
H23   -88.7   -213.0  -148.5
C24   114.0   100.2   177.5
H25   284.4   83.0    -172.6
N26   -2.5    -68.8   44.8

Bonds of each atom but hydrogen, with their lengths:
C1: H3 108.8, H13 108.8, N16 145.8, H20 109.5
C7: H2 108.9, H9 109.3, N16 146.2, H25 108.8
O10: C24 120.2
N11: C15 145.6, C19 145.2, N26 142.9
C14: H4 109.7, N16 145.9, C24 153.2, N26 144.2
C15: H5 109.0, H6 109.9, N11 145.6, H21 108.9
N16: C1 145.8, C7 146.2, C14 145.9
C19: H8 109.8, N11 145.2, H12 108.8, H23 108.8
O22: H18 97.8, C24 133.2
C24: O10 120.2, C14 153.2, O22 133.2
N26: N11 142.9, C14 144.2, H17 101.9

Double bond: O10=C24

SMILES: CN(C)N[C@@H](C(=O)O)N(C)C

Atoms in the order of the SMILES: C15, N11, C19, N26, C14, C24, O10, O22, N16, C7, C1

---

atom  x (pm)  y (pm)  z (pm)
C1    130.6   -26.5   -24.6
H2    -198.5  346.2   -75.2
C3    -67.2   37.7    -167.5
C4    39.2    -210.0  102.0
C5    3.7     -74.2   -93.8
H6    249.5   -145.4  108.9
H7    207.4   75.6    210.8
C8    -72.4   -149.0  15.8
Cl9   167.3   -84.9   377.8
C10   135.2   -4.8    221.0
H11   -4.7    74.6    -249.1
O12   -76.3   157.5   38.9
C13   -162.5  275.1   -148.9
H14   -86.7   322.8   -211.1
H15   -159.7  2.2     -213.5
H16   -131.6  -78.9   74.4
H17   -139.5  -224.7  -24.5
H18   77.5    -300.1  53.8
H19   5.5     -238.0  201.6
C20   -100.6  156.7   -79.8
H21   37.9    -147.7  -167.7
C22   149.0   -103.5  106.2
O23   205.2   58.5    -67.0
H24   35.3    37.1    226.2
H25   -243.7  244.0   -214.6

Bonds of each atom but hydrogen, with their lengths:
C1: C5 152.2, C22 152.9, O23 120.8
C3: C5 151.6, H11 109.2, H15 109.2, C20 151.6
C4: C8 153.6, H18 109.1, H19 108.8, C22 153.0
C5: C1 152.2, C3 151.6, C8 153.0, H21 109.7
C8: C4 153.6, C5 153.0, H16 108.9, H17 108.9
Cl9: C10 179.0
C10: H7 108.5, Cl9 179.0, C22 152.0, H24 108.5
O12: C20 121.2
C13: H2 108.5, H14 109.0, C20 150.4, H25 109.0
C20: C3 151.6, O12 121.2, C13 150.4
C22: C1 152.9, C4 153.0, H6 108.9, C10 152.0
O23: C1 120.8

Double bonds: C1=O23, O12=C20

SMILES: CC(=O)C[C@@H]1CC[C@H](CCl)C1=O

Atoms in the order of the SMILES: C13, C20, O12, C3, C5, C8, C4, C22, C10, Cl9, C1, O23

---

atom  x (pm)  y (pm)  z (pm)
H1    -205.5  150.0   -21.2
H2    122.8   10.0    189.0
H3    38.2    -287.2  -210.9
C4    18.3    -130.2  -112.0
H5    189.8   50.9    31.5
C6    -21.9   64.5    42.6
H7    132.1   179.3   138.7
Br8   -76.7   343.6   70.9
C9    -108.4  164.1   23.7
H10   -56.1   -143.2  84.9
H11   -168.3  -75.7   -30.9
C12   113.5   78.0    104.2
O13   103.3   -72.6   -174.4
O14   -16.9   -258.1  -137.2
C15   -64.1   -73.6   1.1

Bonds of each atom but hydrogen, with their lengths:
C4: O13 120.2, O14 135.0, C15 150.9
C6: C9 133.3, C12 149.4, C15 150.2
Br8: C9 188.3
C9: H1 107.9, C6 133.3, Br8 188.3
C12: H2 109.1, H5 108.8, C6 149.4, H7 108.6
O13: C4 120.2
O14: H3 96.5, C4 135.0
C15: C4 150.9, C6 150.2, H10 109.2, H11 109.0

Double bonds: C4=O13, C6=C9

SMILES: C/C(=C\Br)CC(=O)O

Atoms in the order of the SMILES: C12, C6, C9, Br8, C15, C4, O13, O14